Calculated conformers (isolated molecules, atoms numbered as in the SMILES, hydrogens last, from a machine-learned potential, ±0.4 kJ/mol):

**FC(F)(F)Cc1cccnc1**

| conformer | shape | relative energy (kJ/mol) |
| --- | --- | --- |
| 1 | F1-C2-C5-C6 -180°; C2-C5-C6-C7 83° | 0.0 |
| 2 | F1-C2-C5-C6 180°; C2-C5-C6-C7 1° | 8.0 |
| 3 | F1-C2-C5-C6 180°; C2-C5-C6-C7 -180° | 10.5 |

**FC(F)(F)Cc1cncnc1S**

| conformer | shape | relative energy (kJ/mol) |
| --- | --- | --- |
| 1 | F1-C2-C5-C6 -179°; C2-C5-C6-C7 -85°; N10-C11-S12-H17 -5° | 0.0 |
| 2 | F1-C2-C5-C6 -60°; C2-C5-C6-C7 0°; N10-C11-S12-H17 0° | 4.0 |
| 3 | F1-C2-C5-C6 -59°; C2-C5-C6-C7 90°; N10-C11-S12-H17 -165° | 7.8 |

**FC(F)(F)N(Cc1cnncn1)C1CCCC1**

| conformer | shape | relative energy (kJ/mol) |
| --- | --- | --- |
| 1 | F1-C2-N5-C6 -168°; C2-N5-C6-C7 132°; N5-C6-C7-C8 -32°; C2-N5-C13-C14 -56° | 0.0 |
| 2 | F1-C2-N5-C6 69°; C2-N5-C6-C7 134°; N5-C6-C7-C8 -38°; C2-N5-C13-C14 -175° | 0.0 |
| 3 | F1-C2-N5-C6 73°; C2-N5-C6-C7 130°; N5-C6-C7-C8 -33°; C2-N5-C13-C14 -169° | 0.1 |
| 4 | F1-C2-N5-C6 -35°; C2-N5-C6-C7 -72°; N5-C6-C7-C8 89°; C2-N5-C13-C14 -168° | 3.3 |
| 5 | F1-C2-N5-C6 -164°; C2-N5-C6-C7 -85°; N5-C6-C7-C8 80°; C2-N5-C13-C14 68° | 5.4 |

**FC(F)(F)N1C[C@@H]2CCCC[C@@H]21**

| conformer | shape | relative energy (kJ/mol) |
| --- | --- | --- |
| 1 | F1-C2-N5-C6 66° | 0.0 |
| 2 | F1-C2-N5-C6 65° | 7.6 |
| 3 | F1-C2-N5-C6 67° | 10.5 |
| 4 | F1-C2-N5-C6 69° | 15.7 |
| 5 | F1-C2-N5-C6 -69° | 19.2 |

**FC(F)(F)N1CC[C@@H]2CSCC[C@@H]21**

| conformer | shape | relative energy (kJ/mol) |
| --- | --- | --- |
| 1 | F1-C2-N5-C6 52°; C7 on C8 axial; N5 on C13 equatorial | 0.0 |
| 2 | F1-C2-N5-C6 -70°; C7 on C8 equatorial; N5 on C13 axial | 0.5 |
| 3 | F1-C2-N5-C6 -64° | 5.5 |
| 4 | F1-C2-N5-C6 58° | 10.4 |
| 5 | F1-C2-N5-C6 69° | 24.1 |

**FC(F)(F)N1CC[C@@H]2CSCC[C@H]21**

| conformer | shape | relative energy (kJ/mol) |
| --- | --- | --- |
| 1 | F1-C2-N5-C6 -58°; C7 on C8 equatorial; N5 on C13 equatorial | 0.0 |
| 2 | F1-C2-N5-C6 -71°; C7 on C8 equatorial; N5 on C13 equatorial | 11.7 |
| 3 | F1-C2-N5-C6 52° | 30.8 |